## Computed bond dissociation enthalpies (isolated molecules, 298.15 K, ±0.02 eV)

### CCCN(C)C(C)=O

| bond | radicals formed | bond dissociation enthalpy (eV) |
| --- | --- | --- |
| C-C | ethyl radical, [CH2]C + [CH2]N(C)C(C)=O | 3.501 |
| C-C | CCCN(C)[C]=O + methyl radical, [CH3] | 3.718 |
| C-N | CCC[N]C(C)=O + methyl radical, [CH3] | 3.829 |
| C-N | [CH2]CC + C[N]C(C)=O | 3.887 |
| C-N | CCC[N]C + acetyl radical, C[C]=O | 3.903 |
| C-C | methyl radical, [CH3] + [CH2]CN(C)C(C)=O | 3.920 |
| C-H | [CH2]N(CCC)C(C)=O + hydrogen atom, [H] | 3.965 |
| C-H | CC[CH]N(C)C(C)=O + hydrogen atom, [H] | 4.027 |
| C-H | C[CH]CN(C)C(C)=O + hydrogen atom, [H] | 4.282 |
| C-H | [CH2]C(=O)N(C)CCC + hydrogen atom, [H] | 4.288 |
| C-H | [CH2]CCN(C)C(C)=O + hydrogen atom, [H] | 4.392 |

### N#CC(F)CC(F)F

| bond | radicals formed | bond dissociation enthalpy (eV) |
| --- | --- | --- |
| C-C | N#C[CH]F + [CH2]C(F)F | 3.704 |
| C-H | N#C[C](F)CC(F)F + hydrogen atom, [H] | 4.003 |
| C-C | [CH2]C(F)C#N + F[CH]F | 4.162 |
| C-F | N#C[CH]CC(F)F + fluorine atom, [F] | 4.357 |
| C-H | N#CC(F)C[C](F)F + hydrogen atom, [H] | 4.444 |
| C-H | N#CC(F)[CH]C(F)F + hydrogen atom, [H] | 4.552 |
| C-C | [C]#N + F[CH]CC(F)F | 4.948 |
| C-F | N#CC(F)C[CH]F + fluorine atom, [F] | 5.216 |

### ClCOCC1CC1

| bond | radicals formed | bond dissociation enthalpy (eV) |
| --- | --- | --- |
| C-Cl | chlorine atom, [Cl] + [CH2]OCC1CC1 | 3.633 |
| C-O | [O]CCl + [CH2]C1CC1 | 3.634 |
| C-O | [CH2]Cl + [O]CC1CC1 | 3.742 |
| C-H | ClCO[CH]C1CC1 + hydrogen atom, [H] | 4.158 |
| C-H | Cl[CH]OCC1CC1 + hydrogen atom, [H] | 4.174 |
| C-C | [CH2]OCCl + [CH]1CC1 | 4.249 |
| C-H | ClCOC[C]1CC1 + hydrogen atom, [H] | 4.670 |
| C-H | ClCOCC1[CH]C1 + hydrogen atom, [H] | 4.743 |